## Conformers of O=C(O)[C@]12CCC[C@H]1CC[C@@H]2Oc1ccccc1 (computed, isolated molecules, atoms numbered as in the SMILES, hydrogens last, ±0.1 kcal/mol)

| conformer | shape | relative energy (kcal/mol) |
| --- | --- | --- |
| 1 | O1-C2-O3-H19 3°; O1-C2-C4-C5 116°; C10-C11-O12-C13 81°; C11-O12-C13-C14 0° | 0.00 |
| 2 | O1-C2-O3-H19 -3°; O1-C2-C4-C5 -8°; C10-C11-O12-C13 77°; C11-O12-C13-C14 -178° | 1.24 |
| 3 | O1-C2-O3-H19 3°; O1-C2-C4-C5 113°; C10-C11-O12-C13 88°; C11-O12-C13-C14 63° | 1.41 |
| 4 | O1-C2-O3-H19 -3°; O1-C2-C4-C5 -52°; C10-C11-O12-C13 108°; C11-O12-C13-C14 57° | 2.35 |
| 5 | O1-C2-O3-H19 2°; O1-C2-C4-C5 149°; C10-C11-O12-C13 155°; C11-O12-C13-C14 166° | 2.39 |